Calculated positions (Å), a molecule relaxed and distorted. Atoms in the order of the SMILES, hydrogens last

## C[C@@H]1CC[C@@H](c2ccco2)C1

Relaxed:
25
positions
C 1.281 1.216 -2.681
C 0.924 0.422 -1.439
C 0.888 -1.091 -1.638
C 0.210 -1.595 -0.365
C -0.840 -0.508 -0.006
C -0.853 -0.174 1.440
C -1.794 -0.259 2.414
C -1.193 0.247 3.613
C 0.069 0.602 3.275
O 0.299 0.351 1.956
C -0.480 0.705 -0.904
H 2.280 0.965 -3.038
H 0.574 1.004 -3.485
H 1.255 2.289 -2.487
H 1.645 0.641 -0.646
H 1.873 -1.527 -1.796
H 0.276 -1.319 -2.515
H -0.246 -2.577 -0.474
H 0.946 -1.661 0.436
H -1.844 -0.860 -0.245
H -2.795 -0.634 2.290
H -1.640 0.337 4.586
H 0.890 1.026 3.823
H -0.549 1.651 -0.368
H -1.174 0.752 -1.747

13.5 kcal/mol higher:
25
positions
C 1.281 1.216 -2.681
C 1.010 0.448 -1.344
C 0.888 -1.091 -1.638
C 0.210 -1.595 -0.365
C -0.840 -0.508 -0.006
C -0.853 -0.174 1.440
C -1.794 -0.259 2.414
C -1.193 0.247 3.613
C 0.069 0.602 3.275
O 0.299 0.351 1.956
C -0.480 0.705 -0.904
H 2.280 0.965 -3.038
H 0.574 1.004 -3.485
H 1.255 2.289 -2.487
H 1.645 0.641 -0.646
H 1.873 -1.527 -1.796
H 0.276 -1.319 -2.515
H -0.246 -2.577 -0.474
H 0.946 -1.661 0.436
H -1.844 -0.860 -0.245
H -2.795 -0.634 2.290
H -1.640 0.337 4.586
H 0.890 1.026 3.823
H -0.549 1.651 -0.368
H -1.174 0.752 -1.747